**Geometry, calculated (gas phase, Å, at the energy minimum)**

22
C10H10ClN
H 0.146 -0.715 -4.719
H 1.531 -1.524 1.383
H -0.783 1.850 4.213
H -1.682 2.201 1.004
H -1.495 0.545 -0.810
C -0.849 0.473 0.055
C 0.280 -2.145 -3.148
Cl 0.337 -2.844 -5.742
C 0.066 -0.575 0.150
C 0.189 -1.178 -2.071
C 0.242 -1.750 -4.423
C 0.738 0.247 2.315
C -0.960 1.399 1.086
C -0.296 2.300 3.348
H 0.375 -3.189 -2.883
H 1.361 0.153 3.196
C 0.843 -0.694 1.304
C -0.166 1.309 2.226
H 0.112 -0.122 -2.348
H 0.682 2.655 3.671
N 0.212 -1.558 -0.850
H -0.886 3.162 3.043

Structure: Cc1ccc(/N=C/C=C/Cl)cc1